**Calculated electron affinities of radicals (gas phase, 298.15 K, ±3 kJ/mol)**

radical,anion,electron affinity (kJ/mol)
[CH2]C(=O)Nc1cc(Br)cc(C(C)(C)C)c1,[CH2-]C(=O)Nc1cc(Br)cc(C(C)(C)C)c1,206.5
CC(=O)[N]c1cc(Br)cc(C(C)(C)C)c1,CC(=O)[N-]c1cc(Br)cc(C(C)(C)C)c1,284.0
[CH2]C(=O)Nc1cc(C#N)cc(C(N)=O)c1,[CH2-]C(=O)Nc1cc(C#N)cc(C(N)=O)c1,233.9
CC(=O)[N]c1cc(C#N)cc(C(N)=O)c1,CC(=O)[N-]c1cc(C#N)cc(C(N)=O)c1,337.9
CC(=O)Nc1cc(C#N)cc(C([NH])=O)c1,CC(=O)Nc1cc(C#N)cc(C([NH-])=O)c1,347.2
[CH2]C(=O)Nc1cc(C(=O)O)cc(S(C)(=O)=O)c1,[CH2-]C(=O)Nc1cc(C(=O)O)cc(S(C)(=O)=O)c1,242.2
CC(=O)[N]c1cc(C(=O)O)cc(S(C)(=O)=O)c1,CC(=O)[N-]c1cc(C(=O)O)cc(S(C)(=O)=O)c1,329.5
CC(=O)Nc1cc(C([O])=O)cc(S(C)(=O)=O)c1,CC(=O)Nc1cc(C(=O)[O-])cc(S(C)(=O)=O)c1,400.5
[CH2]S(=O)(=O)c1cc(NC(C)=O)cc(C(=O)O)c1,[CH2-]S(=O)(=O)c1cc(NC(C)=O)cc(C(=O)O)c1,254.0
[CH2]C(=O)Nc1cc(C(C)(C)C)cc(C(C)(C)C)c1,[CH2-]C(=O)Nc1cc(C(C)(C)C)cc(C(C)(C)C)c1,185.5
CC(=O)[N]c1cc(C(C)(C)C)cc(C(C)(C)C)c1,CC(=O)[N-]c1cc(C(C)(C)C)cc(C(C)(C)C)c1,254.4